## Reaction enthalpies from bond strengths, computed (isolated molecules, 298.15 K, bond dissociation enthalpies in kJ/mol, from a machine-learned potential, ±2 kJ/mol)

CC(N=[N+]=[N-])C(N)=O + F (hydrogen fluoride) -> CC(F)N=[N+]=[N-] + NC=O (formamide): ΔH 51.0 kJ/mol
  broken: C-C in CC(N=[N+]=[N-])C(N)=O 326.9, F-H in F (hydrogen fluoride) 570.3
  formed: C-F in CC(F)N=[N+]=[N-] 453.6, C-H in NC=O (formamide) 392.6

COC(O)(Cl)CC=O + F (hydrogen fluoride) -> O=CCF + COC(O)Cl: ΔH 88.6 kJ/mol
  broken: C-C in COC(O)(Cl)CC=O 351.3, F-H in F (hydrogen fluoride) 570.3
  formed: C-F in O=CCF 428.0, C-H in COC(O)Cl 405.0

CC(C)CCC1CC1 + O (water) -> CC(C)CC(O)C1CC1 + [H][H] (hydrogen): ΔH 70.3 kJ/mol
  broken: C-H in CC(C)CCC1CC1 403.0, O-H in O (water) 496.4
  formed: C-O in CC(C)CC(O)C1CC1 393.7, H-H in [H][H] (hydrogen) 435.4

Nc1c[nH]c(CO)n1 + CCl (chloromethane) -> CC(O)c1nc(N)c[nH]1 + Cl (hydrogen chloride): ΔH -50.3 kJ/mol
  broken: C-H in Nc1c[nH]c(CO)n1 339.3, C-Cl in CCl (chloromethane) 349.7
  formed: C-C in CC(O)c1nc(N)c[nH]1 308.2, H-Cl in Cl (hydrogen chloride) 431.1